Calculated positions (pm) and forces (nN, ±0.014), distorted molecules. Atoms in the order of the SMILES, hydrogens last

**O=C1OC[C@H](c2ccc(Cl)cc2)[C@@H]1[SiH3]**

Energy above the relaxed shape: 100 zJ

O1: at (86.3, -136.8, 313.6); force (-5.476, -0.030, -7.190)
C2: at (8.6, -144.1, 207.4); force (9.121, 0.532, 12.345)
O3: at (18.9, -249.4, 132.3); force (-1.057, -0.706, -1.938)
C4: at (-79.2, -233.1, 28.8); force (-0.520, -0.509, -1.237)
C5: at (-109.4, -83.0, 22.0); force (-0.521, 0.116, -0.658)
C6: at (-20.4, -8.0, -74.1); force (0.071, -0.027, -0.008)
C7: at (115.3, -38.3, -88.2); force (-0.031, 0.040, -0.055)
C8: at (196.4, 35.7, -173.4); force (-0.040, -0.051, 0.053)
C9: at (141.4, 141.0, -245.2); force (-0.013, 0.014, -0.015)
Cl10: at (241.9, 233.1, -351.8); force (-0.008, -0.006, 0.014)
C11: at (6.9, 173.1, -233.3); force (0.035, -0.008, 0.001)
C12: at (-72.8, 98.1, -147.6); force (-0.023, 0.046, -0.028)
C13: at (-86.3, -42.6, 169.0); force (-1.682, 0.729, -1.391)
Si14: at (-35.0, 134.8, 208.3); force (0.320, 0.000, 0.272)
H15: at (-168.0, -290.3, 56.1); force (0.047, -0.015, 0.022)
H16: at (-36.9, -273.0, -63.0); force (-0.068, -0.003, -0.012)
H17: at (-213.1, -66.8, -6.9); force (0.008, -0.043, -0.075)
H18: at (158.9, -120.0, -32.3); force (0.047, -0.002, 0.017)
H19: at (301.2, 12.2, -184.0); force (0.008, -0.004, 0.002)
H20: at (-34.2, 254.9, -290.5); force (-0.002, -0.013, 0.014)
H21: at (-177.7, 123.0, -138.1); force (-0.019, 0.008, 0.004)
H22: at (-177.2, -62.7, 226.8); force (-0.080, 0.050, -0.029)
H23: at (101.3, 161.8, 159.7); force (-0.044, -0.023, -0.029)
H24: at (-130.6, 225.4, 141.4); force (-0.038, -0.095, -0.038)
H25: at (-43.3, 154.5, 353.9); force (-0.035, -0.001, -0.040)

**C[S@](=O)/C=C/C(=O)Cc1ccc(N)cc1**

Energy above the relaxed shape: 1583 zJ

C1: at (39.5, -7.7, -429.9); force (1.073, -7.727, -2.851)
S2: at (-48.1, -164.6, -360.7); force (-3.150, 5.189, -1.108)
O3: at (-178.5, -107.1, -307.1); force (2.488, -2.155, -0.138)
C4: at (71.1, -184.7, -240.5); force (1.318, -0.772, 10.711)
C5: at (29.9, -177.7, -85.1); force (2.467, -1.126, -17.385)
C6: at (99.9, -213.2, 22.1); force (15.808, 1.600, -0.351)
O7: at (235.4, -224.6, 9.7); force (-7.783, -0.832, 0.128)
C8: at (56.1, -182.8, 152.0); force (-0.475, -14.180, 4.272)
C9: at (20.2, -60.6, 188.6); force (-11.047, 19.731, 0.374)
C10: at (-132.6, -21.2, 180.2); force (13.620, 13.400, 4.002)
C11: at (-166.0, 132.9, 196.7); force (2.424, -11.020, -0.109)
C12: at (-59.9, 213.7, 217.2); force (-11.223, 12.562, -0.543)
N13: at (-88.9, 359.8, 216.0); force (-14.514, -21.494, 4.406)
C14: at (64.1, 189.3, 207.1); force (4.406, -0.384, 0.411)
C15: at (97.4, 68.5, 187.6); force (9.004, -16.402, -0.730)
H16: at (48.9, 59.9, -357.6); force (1.505, 3.370, 5.766)
H17: at (-17.9, 45.0, -500.2); force (-1.392, -0.491, -2.660)
H18: at (132.0, -60.8, -463.5); force (-0.790, 2.227, -0.197)
H19: at (173.6, -213.4, -269.5); force (-1.022, 0.227, 0.016)
H20: at (-64.6, -155.7, -105.5); force (-7.132, 1.705, 1.927)
H21: at (133.4, -224.1, 219.9); force (-0.482, -0.042, -0.409)
H22: at (-36.3, -252.7, 163.9); force (1.923, 1.406, 0.477)
H23: at (-192.5, -91.1, 157.1); force (-7.767, -7.697, -2.251)
H24: at (-265.2, 165.7, 198.5); force (-1.927, 0.633, -0.148)
H25: at (-178.9, 371.3, 188.1); force (-3.851, 2.198, -1.368)
H26: at (-29.1, 416.5, 209.4); force (17.012, 16.071, -2.256)
H27: at (141.9, 251.2, 193.9); force (3.095, 4.784, 0.118)
H28: at (214.7, 58.4, 178.6); force (-3.583, -0.780, -0.103)